## Bond dissociation enthalpy by substituent (computed, isolated molecules, 298.15 K, ±2 kJ/mol)

| substituent | molecule | product | bond dissociation enthalpy (kJ/mol) |
| --- | --- | --- | --- |
| H | C=CCNCC(=O)O | C=CC[N]CC(=O)O + [H] | 401 |
| dimethylamino | C=CCNC(C(=O)O)N(C)C | C=CC[N]C(C(=O)O)N(C)C + [H] | 406 |
| 4-pyridyl | C=CCNC(C(=O)O)c1ccncc1 | C=CC[N]C(C(=O)O)c1ccncc1 + [H] | 407 |
| propynyl | C=CCNC(C#CC)C(=O)O | C=CC[N]C(C#CC)C(=O)O + [H] | 408 |
| mercapto | C=CCNC(S)C(=O)O | C=CC[N]C(S)C(=O)O + [H] | 411 |
| acetamido | C=CCNC(NC(C)=O)C(=O)O | C=CC[N]C(NC(C)=O)C(=O)O + [H] | 425 |
| nitro | C=CCNC(C(=O)O)[N+](=O)[O-] | C=CC[N]C(C(=O)O)[N+](=O)[O-] + [H] | 434 |

| substituent | molecule | product | bond dissociation enthalpy (kJ/mol) |
| --- | --- | --- | --- |
| trimethylsilyl | CC(=O)CCC(O)[Si](C)(C)C | CC(=O)C[CH]C(O)[Si](C)(C)C + [H] | 399 |
| methyl | CC(=O)CCC(C)O | CC(=O)C[CH]C(C)O + [H] | 413 |
| H | CC(=O)CCCO | CC(=O)C[CH]CO + [H] | 415 |
| amino | CC(=O)CCC(N)O | CC(=O)C[CH]C(N)O + [H] | 415 |
| cyclopropyl | CC(=O)CCC(O)C1CC1 | CC(=O)C[CH]C(O)C1CC1 + [H] | 416 |
| hydroxy | CC(=O)CCC(O)O | CC(=O)C[CH]C(O)O + [H] | 416 |

| substituent | molecule | product | bond dissociation enthalpy (kJ/mol) |
| --- | --- | --- | --- |
| methoxy | COC(NC(=O)c1ccccc1)S(C)(=O)=O | COC(N[C]=O)S(C)(=O)=O + [c]1ccccc1 | 426 |
| dimethylamino | CN(C)C(NC(=O)c1ccccc1)S(C)(=O)=O | CN(C)C(N[C]=O)S(C)(=O)=O + [c]1ccccc1 | 429 |
| ethyl | CCC(NC(=O)c1ccccc1)S(C)(=O)=O | CCC(N[C]=O)S(C)(=O)=O + [c]1ccccc1 | 431 |
| methyl | CC(NC(=O)c1ccccc1)S(C)(=O)=O | CC(N[C]=O)S(C)(=O)=O + [c]1ccccc1 | 431 |
| cyclopropyl | CS(=O)(=O)C(NC(=O)c1ccccc1)C1CC1 | CS(=O)(=O)C(N[C]=O)C1CC1 + [c]1ccccc1 | 431 |
| isopropyl | CC(C)C(NC(=O)c1ccccc1)S(C)(=O)=O | CC(C)C(N[C]=O)S(C)(=O)=O + [c]1ccccc1 | 432 |
| aminomethyl | CS(=O)(=O)C(CN)NC(=O)c1ccccc1 | CS(=O)(=O)C(CN)N[C]=O + [c]1ccccc1 | 432 |
| amino | CS(=O)(=O)C(N)NC(=O)c1ccccc1 | CS(=O)(=O)C(N)N[C]=O + [c]1ccccc1 | 432 |
| hydroxy | CS(=O)(=O)C(O)NC(=O)c1ccccc1 | CS(=O)(=O)C(O)N[C]=O + [c]1ccccc1 | 433 |
| hydroxymethyl | CS(=O)(=O)C(CO)NC(=O)c1ccccc1 | CS(=O)(=O)C(CO)N[C]=O + [c]1ccccc1 | 433 |
| methoxycarbonyl | COC(=O)C(NC(=O)c1ccccc1)S(C)(=O)=O | COC(=O)C(N[C]=O)S(C)(=O)=O + [c]1ccccc1 | 436 |
| acetamido | CC(=O)NC(NC(=O)c1ccccc1)S(C)(=O)=O | CC(=O)NC(N[C]=O)S(C)(=O)=O + [c]1ccccc1 | 436 |
| acetyl | CC(=O)C(NC(=O)c1ccccc1)S(C)(=O)=O | CC(=O)C(N[C]=O)S(C)(=O)=O + [c]1ccccc1 | 436 |
| bromo | CS(=O)(=O)C(Br)NC(=O)c1ccccc1 | CS(=O)(=O)C(Br)N[C]=O + [c]1ccccc1 | 437 |
| carbamoyl | CS(=O)(=O)C(NC(=O)c1ccccc1)C(N)=O | CS(=O)(=O)C(N[C]=O)C(N)=O + [c]1ccccc1 | 437 |
| formyl | CS(=O)(=O)C(C=O)NC(=O)c1ccccc1 | CS(=O)(=O)C(C=O)N[C]=O + [c]1ccccc1 | 437 |
| trifluoromethyl | CS(=O)(=O)C(NC(=O)c1ccccc1)C(F)(F)F | CS(=O)(=O)C(N[C]=O)C(F)(F)F + [c]1ccccc1 | 438 |
| methylsulfonyl | CS(=O)(=O)C(NC(=O)c1ccccc1)S(C)(=O)=O | CS(=O)(=O)C(N[C]=O)S(C)(=O)=O + [c]1ccccc1 | 439 |
| carboxy | CS(=O)(=O)C(NC(=O)c1ccccc1)C(=O)O | CS(=O)(=O)C(N[C]=O)C(=O)O + [c]1ccccc1 | 440 |
| nitro | CS(=O)(=O)C(NC(=O)c1ccccc1)[N+](=O)[O-] | CS(=O)(=O)C(N[C]=O)[N+](=O)[O-] + [c]1ccccc1 | 440 |